Bond lengths and angles, calculated (isolated molecules, atoms numbered as in the SMILES, hydrogens last)

C#CCC[C@@H](CC=O)C(=C)C:

bond,length (Å)
C1#C2,1.206
C2-C3,1.462
C3-C4,1.531
C4-C5,1.530
C5-C6,1.527
C6-C7,1.506
C7=O8,1.206
C5-C9,1.513
C9=C10,1.334
C9-C11,1.503
C1-H12,1.061
C3-H13,1.091
C3-H14,1.092
C4-H15,1.092
C4-H16,1.093
C5-H17,1.091
C6-H18,1.093
C6-H19,1.097
C7-H20,1.106
C10-H21,1.081
C10-H22,1.082
C11-H23,1.088
C11-H24,1.092
C11-H25,1.091

angle,value (degrees)
C1-C2-C3,178.2
C2-C3-C4,112.1
C3-C4-C5,112.9
C4-C5-C6,110.1
C4-C5-C9,111.9
C6-C5-C9,111.5
C5-C6-C7,114.4
C6-C7-O8,124.7
C5-C9-C10,120.7
C5-C9-C11,118.0
C10-C9-C11,121.3

C#CCC[C@@H](CC=O)c1ccc(F)cc1:

bond,length (Å)
C1#C2,1.206
C2-C3,1.462
C3-C4,1.531
C4-C5,1.532
C5-C6,1.526
C6-C7,1.504
C7=O8,1.207
C5-C9,1.511
C9:C10,1.394
C10:C11,1.392
C11:C12,1.381
C12-F13,1.344
C12:C14,1.383
C14:C15,1.390
C15:C9,1.397
C1-H16,1.061
C3-H17,1.090
C3-H18,1.092
C4-H19,1.093
C4-H20,1.090
C5-H21,1.092
C6-H22,1.095
C6-H23,1.095
C7-H24,1.105
C10-H25,1.082
C11-H26,1.080
C14-H27,1.080
C15-H28,1.083

angle,value (degrees)
C1-C2-C3,178.7
C2-C3-C4,112.7
C3-C4-C5,113.2
C4-C5-C6,110.8
C4-C5-C9,111.4
C6-C5-C9,111.1
C5-C6-C7,114.7
C6-C7-O8,124.8
C5-C9-C10,120.6
C5-C9-C15,121.1
C10-C9-C15,118.3
C9-C10-C11,121.3
C10-C11-C12,118.4
C11-C12-F13,119.0

C#CCC[C@@H](CO)CC=O:

bond,length (Å)
C1#C2,1.207
C2-C3,1.464
C3-C4,1.535
C4-C5,1.530
C5-C6,1.525
C6-O7,1.418
C5-C8,1.523
C8-C9,1.502
C9=O10,1.208
C1-H11,1.062
C3-H12,1.090
C3-H13,1.092
C4-H14,1.089
C4-H15,1.092
C5-H16,1.095
C6-H17,1.092
C6-H18,1.091
O7-H19,0.962
C8-H20,1.096
C8-H21,1.094
C9-H22,1.105

angle,value (degrees)
C1-C2-C3,178.2
C2-C3-C4,113.8
C3-C4-C5,114.9
C4-C5-C6,113.4
C4-C5-C8,110.0
C6-C5-C8,110.0
C5-C6-O7,112.6
C5-C8-C9,115.1
C8-C9-O10,124.9